Geometry, calculated (gas phase, Å, at the energy minimum)

22
C6H11NO4
H 2.09 2.37 2.45
H -2.12 1.85 0.70
C -0.50 -0.98 0.99
H 0.43 -0.67 1.47
C -0.51 -2.46 -2.48
H 0.25 -3.24 -2.51
H -0.98 1.11 -0.49
C -1.24 1.23 0.56
H 0.45 -0.72 -0.85
N -0.24 -1.28 -0.37
H -1.37 -2.79 -3.05
H 1.68 3.75 1.45
H -0.91 -1.86 1.48
O -1.79 -2.93 -0.51
O -1.49 0.03 1.19
O -0.17 1.96 1.20
C 2.03 2.72 1.42
H -0.09 -1.55 -2.92
O 1.33 1.19 -0.29
C -0.93 -2.26 -1.04
H 3.01 2.66 0.95
C 1.06 1.87 0.66

Structure: CC(=O)NCOCOC(C)=O

44
C14H23NO4S2
H 2.01 2.79 4.34
H 0.37 2.72 -0.26
H 1.15 0.67 1.71
H -0.65 0.55 -2.02
C 1.11 2.70 3.75
H -1.87 0.97 3.81
H 2.19 -0.53 -2.20
C 0.18 0.15 -2.60
C -0.84 0.99 3.44
H 2.39 2.69 2.02
H 0.51 0.93 -3.29
S 0.50 -2.81 -1.37
H -1.07 -0.78 -4.08
C -1.28 -3.36 -3.32
C -0.82 1.46 1.99
H 1.75 -1.44 0.07
H 0.07 -0.87 -0.03
O -1.20 -3.44 -4.52
C 1.32 -0.18 -1.64
C -2.30 -5.46 -3.26
C 0.02 1.85 4.34
O -1.83 -4.31 -2.55
O 2.16 2.28 -1.84
H -0.47 -0.03 3.47
C -0.12 3.34 4.35
H -1.48 -5.93 -3.80
H -2.70 -6.12 -2.50
S 1.93 1.29 -0.83
C 0.62 1.61 1.51
H 0.55 -1.46 -4.00
H -1.34 2.41 1.87
H -0.81 3.78 3.65
H -1.34 0.73 1.36
C -0.79 -2.19 -2.50
C -0.27 -1.07 -3.39
H 0.96 3.69 1.85
C 1.33 2.74 2.25
O 2.98 0.86 0.05
N 0.66 1.80 0.06
C 0.92 -1.23 -0.61
H -3.07 -5.17 -3.96
H 0.24 1.40 5.30
H -0.03 3.86 5.29
H -1.62 -1.84 -1.89

Structure: COC(=O)[C@@H]1CC[C@@H](S(=O)(=O)N[C@@H]2CC[C@@H]3C[C@@H]3C2)CS1

33
C9H19O3PS
O -2.77 -1.71 -1.91
C 0.29 1.60 -2.45
P 1.36 -0.58 1.98
H 2.18 -0.43 -2.16
H 0.02 2.63 -2.65
C -2.66 -0.54 0.40
H 1.69 0.78 3.94
H 1.36 2.09 -0.64
H 0.50 1.12 -3.41
H -1.93 -0.25 1.15
H 0.53 -1.88 3.84
C 0.76 -0.64 -0.57
S -1.85 -1.53 -0.82
C 1.91 0.10 -1.24
O 0.45 -0.05 0.69
H -3.11 0.32 -0.08
H 1.02 -1.69 -0.43
C -0.48 -0.55 -1.45
H 2.01 1.70 2.47
H 2.78 0.06 -0.58
C 0.09 -1.50 2.92
C 1.34 0.98 2.93
H -0.25 -2.34 2.32
H -0.27 -1.08 -2.38
H -1.12 1.41 -0.84
C 1.54 1.54 -1.57
H -1.76 0.89 -2.40
H 2.38 2.03 -2.07
H 0.34 1.39 2.97
H -3.42 -1.19 0.82
C -0.88 0.89 -1.77
H -0.77 -0.87 3.17
O -1.29 -2.68 -0.16

Structure: CP(C)O[C@@H]1CCCC[C@@H]1S(C)(=O)=O

43
C13H20F3N5OS
N -0.23 -3.34 -1.07
H -2.99 2.11 0.04
H -1.16 2.05 4.03
C 2.95 -0.35 0.81
N 3.27 -1.62 0.15
H 1.60 1.67 1.97
H -1.11 -2.28 1.08
H -2.81 -2.63 0.73
C -0.89 1.78 0.54
C -1.89 -2.21 0.33
F -1.24 -0.93 -2.80
H 3.46 -1.46 -0.83
H 0.57 -1.32 -0.11
H 3.84 0.27 0.78
C 1.65 1.81 0.88
H 2.49 -2.26 0.19
C -0.78 2.25 3.03
H 1.98 0.59 -0.84
H -2.01 0.81 2.17
C 0.43 2.56 0.38
C 1.78 0.44 0.22
N -1.49 -3.05 -0.78
H 0.44 -4.50 -2.71
C 0.48 -0.34 0.36
C -0.27 -0.04 -2.59
F -0.15 0.70 -3.68
H -1.86 2.76 -1.15
H 0.56 2.80 -0.68
H 0.28 -0.51 1.43
H -2.08 3.56 0.41
N -2.37 -3.57 -1.62
S -2.31 -0.51 -0.06
C -1.24 1.56 1.99
O -0.51 0.81 -1.58
H 2.55 2.40 0.68
C -0.38 -4.07 -2.16
C -2.03 2.60 -0.09
C -0.72 0.41 -0.20
H 2.74 -0.56 1.86
H -0.03 3.02 2.95
H 0.32 3.52 0.90
N -1.67 -4.22 -2.52
F 0.86 -0.74 -2.44

Structure: C=C[C@@]1(C)CC[C@@H](CN)C[C@@]1(OC(F)(F)F)SCn1ncnn1